Computed vibrations (gas phase, harmonic)

N#CC[C@@H](O)/C=C/Oc1ccccc1, C11H11NO2

Harmonic vibrations (cm^-1): 23, 48, 49, 75, 110, 167, 199, 241, 264, 306, 307, 374, 385, 420, 432, 488, 507, 549, 558, 622, 624, 706, 771, 828, 844, 855, 906, 919, 951, 965, 986, 1003, 1017, 1033, 1044, 1076, 1101, 1124, 1166, 1175, 1193, 1223, 1260, 1269, 1277, 1320, 1325, 1347, 1357, 1398, 1427, 1478, 1492, 1530, 1641, 1648, 1728, 2299, 3018, 3074, 3127, 3154, 3180, 3185, 3190, 3199, 3208, 3214, 3840
Zero-point energy: 124.1 kcal/mol
Entropy at 298.15 K (vibrations below 60 cm^-1 counted as 60): 480.8 J/(mol K)
Rotational constants (GHz): 1.451, 0.333, 0.277

CO/C(CBr)=N/CC(N)=O, C5H9BrN2O2

Harmonic vibrations (cm^-1): 27, 42, 48, 96, 125, 197, 198, 268, 272, 288, 304, 446, 478, 541, 543, 565, 668, 694, 749, 854, 893, 927, 988, 1051, 1103, 1114, 1162, 1187, 1225, 1247, 1262, 1332, 1369, 1400, 1459, 1475, 1490, 1493, 1511, 1596, 1732, 1772, 3031, 3055, 3080, 3125, 3132, 3176, 3199, 3598, 3746
Zero-point energy: 93.4 kcal/mol
Entropy at 298.15 K (vibrations below 60 cm^-1 counted as 60): 456.0 J/(mol K)
Rotational constants (GHz): 1.140, 0.525, 0.385

O=[N+]([O-])c1ccc(CSSCCl)cc1, C8H8ClNO2S2

Harmonic vibrations (cm^-1): 22, 35, 44, 59, 75, 95, 131, 201, 238, 243, 315, 321, 358, 397, 418, 503, 524, 529, 634, 641, 678, 683, 710, 745, 773, 816, 850, 858, 873, 875, 901, 985, 996, 1036, 1116, 1133, 1160, 1171, 1198, 1231, 1253, 1268, 1334, 1348, 1386, 1437, 1447, 1475, 1535, 1585, 1650, 1656, 3061, 3092, 3140, 3174, 3186, 3195, 3235, 3236
Zero-point energy: 96.2 kcal/mol
Entropy at 298.15 K (vibrations below 60 cm^-1 counted as 60): 507.0 J/(mol K)
Rotational constants (GHz): 0.946, 0.232, 0.210

Clc1ccc(-c2cccc(Br)c2)cc1, C12H8BrCl

Harmonic vibrations (cm^-1): 46, 54, 77, 144, 176, 211, 259, 284, 322, 337, 417, 422, 449, 485, 520, 580, 641, 660, 704, 709, 732, 798, 802, 843, 849, 907, 923, 969, 985, 995, 1013, 1032, 1051, 1098, 1119, 1123, 1124, 1186, 1200, 1277, 1299, 1311, 1328, 1338, 1417, 1455, 1505, 1538, 1602, 1622, 1639, 1648, 3186, 3188, 3190, 3201, 3202, 3213, 3214, 3217
Zero-point energy: 101.3 kcal/mol
Entropy at 298.15 K (vibrations below 60 cm^-1 counted as 60): 460.9 J/(mol K)
Rotational constants (GHz): 1.252, 0.161, 0.145